**Conformers (computed, gas phase, atoms numbered as in the SMILES, hydrogens last, ±0.4 kJ/mol)**

CN(O)[C@@H]1C[C@@H]([C@@H](O)c2ccco2)[C@H](O[C@H](O)c2cc[nH]c2)O1:

| conformer | shape | energy above the lowest (kJ/mol) |
| --- | --- | --- |
| 1 | C1-N2-O3-H27 -76°; C1-N2-C4-C5 177°; C5-C6-C7-O8 52°; C6-C7-O8-H33 48°; C6-C7-C9-C10 -131°; hydrogen bond O3-H···O15 2.12 Å; hydrogen bond O8-H···O23 2.22 Å | 0.0 |
| 2 | C1-N2-O3-H27 -144°; C1-N2-C4-C5 -75°; C5-C6-C7-O8 60°; C6-C7-O8-H33 172°; C6-C7-C9-C10 5°; hydrogen bond O3-H···O17 2.07 Å; hydrogen bond O17-H···O23 2.10 Å | 6.8 |
| 3 | C1-N2-O3-H27 -151°; C1-N2-C4-C5 -77°; C5-C6-C7-O8 -64°; C6-C7-O8-H33 175°; C6-C7-C9-C10 -91°; hydrogen bond O3-H···O17 1.93 Å; hydrogen bond O17-H···O23 2.05 Å | 10.0 |
| 4 | C1-N2-O3-H27 -65°; C1-N2-C4-C5 -180°; C5-C6-C7-O8 -74°; C6-C7-O8-H33 85°; C6-C7-C9-C10 95°; hydrogen bond O3-H···O17 2.08 Å; hydrogen bond O17-H···O23 2.10 Å | 14.2 |

CN(O)[C@@H]1CC[C@@H](N(C)c2cc[nH]c2)CS1:

| conformer | shape | energy above the lowest (kJ/mol) |
| --- | --- | --- |
| 1 | C1-N2-O3-H20 121°; C1-N2-C4-C5 -177°; C6-C7-N8-C9 63°; C7-N8-C10-C11 42°; N2 on C4 equatorial; N8 on C7 equatorial | 0.0 |
| 2 | C1-N2-O3-H20 121°; C1-N2-C4-C5 -177°; C6-C7-N8-C9 55°; C7-N8-C10-C11 -44°; N2 on C4 equatorial; N8 on C7 equatorial | 1.5 |
| 3 | C1-N2-O3-H20 72°; C1-N2-C4-C5 69°; C6-C7-N8-C9 58°; C7-N8-C10-C11 -47°; N2 on C4 equatorial; N8 on C7 equatorial | 2.4 |
| 4 | C1-N2-O3-H20 -122°; C1-N2-C4-C5 -176°; C6-C7-N8-C9 61°; C7-N8-C10-C11 -161°; N2 on C4 equatorial; N8 on C7 equatorial | 5.5 |
| 5 | C1-N2-O3-H20 140°; C1-N2-C4-C5 -57°; C6-C7-N8-C9 -58°; C7-N8-C10-C11 58°; N2 on C4 equatorial; N8 on C7 equatorial | 12.4 |

CN(O)C[C@@H]1C[C@@](F)(Cl)CO1:

| conformer | shape | energy above the lowest (kJ/mol) |
| --- | --- | --- |
| 1 | C1-N2-O3-H15 178°; C1-N2-C4-C5 -164°; N2-C4-C5-C6 61°; hydrogen bond O3-H···O11 1.98 Å | 0.0 |
| 2 | C1-N2-O3-H15 -163°; C1-N2-C4-C5 168°; N2-C4-C5-C6 175°; hydrogen bond O3-H···O11 2.13 Å | 1.6 |
| 3 | C1-N2-O3-H15 -117°; C1-N2-C4-C5 175°; N2-C4-C5-C6 -62° | 2.3 |
| 4 | C1-N2-O3-H15 -171°; C1-N2-C4-C5 166°; N2-C4-C5-C6 178°; hydrogen bond O3-H···O11 2.06 Å | 3.5 |
| 5 | C1-N2-O3-H15 120°; C1-N2-C4-C5 -77°; N2-C4-C5-C6 -165° | 6.5 |

CN(O)C[Si@@](CCO)(CO[C@@]1(C)C[C@@H]1[N+](=O)[O-])c1cc[nH]c1:

| conformer | shape | energy above the lowest (kJ/mol) |
| --- | --- | --- |
| 1 | C1-N2-O3-H26 -121°; C1-N2-C4-Si5 -166°; N2-C4-Si5-C6 -24°; C4-Si5-C6-C7 -38°; Si5-C6-C7-O8 75°; hydrogen bond O3-H···O8 2.20 Å | 0.0 |
| 2 | C1-N2-O3-H26 115°; C1-N2-C4-Si5 52°; N2-C4-Si5-C6 40°; C4-Si5-C6-C7 76°; Si5-C6-C7-O8 -45°; hydrogen bond O8-H···O3 1.94 Å | 21.8 |
| 3 | C1-N2-O3-H26 119°; C1-N2-C4-Si5 -63°; N2-C4-Si5-C6 87°; C4-Si5-C6-C7 52°; Si5-C6-C7-O8 -178° | 24.6 |
| 4 | C1-N2-O3-H26 146°; C1-N2-C4-Si5 -163°; N2-C4-Si5-C6 77°; C4-Si5-C6-C7 72°; Si5-C6-C7-O8 -64° | 25.3 |
| 5 | C1-N2-O3-H26 145°; C1-N2-C4-Si5 -166°; N2-C4-Si5-C6 76°; C4-Si5-C6-C7 74°; Si5-C6-C7-O8 -176° | 39.1 |

CN(O)C[Si@@](CCO)(CO[C@]1(C)C[C@@H]1[N+](=O)[O-])c1cc[nH]c1:

| conformer | shape | energy above the lowest (kJ/mol) |
| --- | --- | --- |
| 1 | C1-N2-O3-H26 -132°; C1-N2-C4-Si5 -162°; N2-C4-Si5-C6 91°; C4-Si5-C6-C7 141°; Si5-C6-C7-O8 53°; hydrogen bond O8-H···O17 2.19 Å | 0.0 |
| 2 | C1-N2-O3-H26 -145°; C1-N2-C4-Si5 87°; N2-C4-Si5-C6 -60°; C4-Si5-C6-C7 -77°; Si5-C6-C7-O8 47°; hydrogen bond O3-H···O16 2.03 Å | 6.9 |
| 3 | C1-N2-O3-H26 -117°; C1-N2-C4-Si5 -60°; N2-C4-Si5-C6 -57°; C4-Si5-C6-C7 96°; Si5-C6-C7-O8 -47°; hydrogen bond O8-H···O3 1.93 Å | 13.2 |
| 4 | C1-N2-O3-H26 -155°; C1-N2-C4-Si5 167°; N2-C4-Si5-C6 179°; C4-Si5-C6-C7 50°; Si5-C6-C7-O8 -175° | 14.3 |
| 5 | C1-N2-O3-H26 144°; C1-N2-C4-Si5 -165°; N2-C4-Si5-C6 81°; C4-Si5-C6-C7 -180°; Si5-C6-C7-O8 176° | 16.3 |

CN(O)c1ccc(C(C)(C)C)c([Si](C)(C)C)c1N:

| conformer | shape | energy above the lowest (kJ/mol) |
| --- | --- | --- |
| 1 | C1-N2-O3-H22 132°; C1-N2-C4-C5 93°; C6-C7-C8-C9 0°; C7-C12-Si13-C14 14°; C12-C17-N18-H43 35° | 0.0 |
| 2 | C1-N2-O3-H22 132°; C1-N2-C4-C5 96°; C6-C7-C8-C9 124°; C7-C12-Si13-C14 107°; C12-C17-N18-H43 33° | 0.9 |
| 3 | C1-N2-O3-H22 -164°; C1-N2-C4-C5 -11°; C6-C7-C8-C9 114°; C7-C12-Si13-C14 13°; C12-C17-N18-H43 23° | 2.8 |
| 4 | C1-N2-O3-H22 77°; C1-N2-C4-C5 -11°; C6-C7-C8-C9 8°; C7-C12-Si13-C14 -14°; C12-C17-N18-H43 169° | 9.5 |